Heats of reaction (calculated, gas phase, 298.15 K, ±0.03 eV):

reaction: type | ΔH (eV)
O=C(CBr)OC(Cl)C(F)(F)F + hydrogen chloride, Cl → O=C(CBr)OCC(F)(F)F + chlorine, ClCl: reverse of the chlorination of a saturated carbon | 1.097
NCC(=O)OCC1CC1 + hydrogen bromide, Br → O=C(CBr)OCC1CC1 + ammonia, N: reverse of the exchange of bromine for amino | -0.034
O=C(CBr)OCCc1cccc([N+](=O)[O-])c1 + water, O → O=C(CBr)OCCc1ccccc1 + nitric acid, O[N+](=O)[O-]: reverse of the nitration of the aromatic ring with nitric acid | 1.352
O=C(O)CBr + OCCl → O=C(CBr)OCCl + water, O: reverse of the hydrolysis of the C(=O)-O bond | -0.041